**Computed isomers (isolated molecules, 298.15 K)**

C10H10S (±0.2 kcal/mol)

isomer	ΔH relative to the lowest isomer listed (kcal/mol)
C=C(S)/C=C/c1ccccc1	0.0
C=C(S)/C=C\c1ccccc1	4.6

C6H13N3Si (±0.5 kcal/mol)

isomer	ΔH relative to the lowest isomer listed (kcal/mol)
Cc1[nH]nnc1[Si](C)(C)C	22.3
C[Si](C)(C)Cc1cn[nH]n1	20.7
Cc1cnn([Si](C)(C)C)n1	3.8
C[Si](C)(C)n1nccc1N	0.0

C8H15NO2 (±0.2 kcal/mol)

isomer	ΔH relative to the lowest isomer listed (kcal/mol)
CC(=O)N[C@H]1CC[C@H](CO)C1	3.0
CC(=O)N[C@H]1CC[C@@H](CO)C1	0.0

C7H17N2P (±0.2 kcal/mol)

isomer	ΔH relative to the lowest isomer listed (kcal/mol)
CP(C)[C@H]1CC[C@H](NN)C1	0.0
CP(C)[C@H]1CC[C@@H](NN)C1	0.2

C8H8FN (±0.2 kcal/mol)

isomer	ΔH relative to the lowest isomer listed (kcal/mol)
N#C/C=C/C=C/C=C\CF	2.3
N#C/C=C/C=C\C=C/CF	3.9
N#C/C=C/C=C\C=C\CF	1.6
N#C/C=C/C=C/C=C/CF	0.0

C14H18O2S (±0.7 kcal/mol)

isomer	ΔH relative to the lowest isomer listed (kcal/mol)
Cc1ccc([C@H]2C=CCC[C@@H]2S(C)(=O)=O)cc1	0.0
COc1ccc([C@H]2CCC=C[C@@H]2[S@@](C)=O)cc1	25.8
C=C[C@@H](C[C@@H](C=C)Oc1ccccc1)[S@](C)=O	44.1
C=C[C@H](C[C@@H](C=C)S(C)(=O)=O)c1ccccc1	24.3

C11H12N2O (±0.6 kcal/mol)

isomer	ΔH relative to the lowest isomer listed (kcal/mol)
CC#CC/C(=N\O)c1ccc(N)cc1	71.8
COc1ccc([C@H]2C[N@]2CC#N)cc1	51.2
N#Cc1ccc(/C=N/CCCO)cc1	22.1
CC(C)c1ccnc(-c2ccco2)n1	15.3
N#C[C@](O)(CC1CC1)c1ccncc1	37.7
N#Cc1ccc([C@H](O)/C=C\CN)cc1	26.7
COc1cc(Cc2ccccc2)[nH]n1	23.8
OCc1nc2ccc(C3CC3)cc2[nH]1	17.3
COCc1cc(-c2ccccc2)[nH]n1	26.1
C#CCNC(=O)Cc1ccc(N)cc1	33.4
CN(C)c1ccc2ccc(O)nc2c1	0.0
C#CCNc1cccc(NC(C)=O)c1	37.9

C16H18ClNOS (±0.3 kcal/mol)

isomer	ΔH relative to the lowest isomer listed (kcal/mol)
N#C[C@H]1CS[C@](C=O)(CCCc2ccccc2)[C@H](Cl)C1	0.0
N#C[C@H]1CS[C@@](C=O)(CCCc2ccccc2)[C@H](Cl)C1	2.1
N#C[C@H]1CS[C@](C=O)(CCCc2ccccc2)[C@@H](Cl)C1	2.6
N#C[C@H]1CS[C@@](C=O)(CCCc2ccccc2)[C@@H](Cl)C1	1.9